Bond lengths and angles of C#C[C@@H]1CO[C@H](OS(=O)(=O)O)C1 (calculated, gas phase, atoms numbered as in the SMILES, hydrogens last):

| bond | length (Å) |
| --- | --- |
| C1#C2 | 1.205 |
| C2-C3 | 1.456 |
| C3-C4 | 1.526 |
| C4-O5 | 1.434 |
| O5-C6 | 1.406 |
| C6-O7 | 1.442 |
| O7-S8 | 1.589 |
| S8=O9 | 1.418 |
| S8=O10 | 1.405 |
| S8-O11 | 1.566 |
| C6-C12 | 1.526 |
| C12-C3 | 1.541 |

| angle | value (degrees) |
| --- | --- |
| C1-C2-C3 | 178.7 |
| C2-C3-C4 | 113.6 |
| C2-C3-C12 | 114.3 |
| C4-C3-C12 | 101.5 |
| C3-C4-O5 | 102.9 |
| C4-O5-C6 | 107.2 |
| O5-C6-O7 | 110.1 |
| O5-C6-C12 | 107.4 |
| O7-C6-C12 | 106.8 |
| C6-O7-S8 | 115.8 |
| O7-S8-O9 | 108.0 |
| O7-S8-O10 | 106.5 |
| O7-S8-O11 | 101.4 |
| O9-S8-O10 | 122.5 |